# Ladder of single atoms of S, S17, calculated

Start (Å):
S (-0.02, -0.12, -0.01); S (-0.01, 1.70, -0.05); S (0.12, 3.44, -0.05); S (0.01, 5.20, 0.05); S (0.07, 6.92, 0.00); S (-0.08, 8.59, 0.02); S (0.01, 10.28, 0.04); S (3.60, -0.02, -0.03); S (3.71, 1.81, -0.06); S (3.56, 3.44, 0.02); S (3.58, 5.07, -0.01); S (3.50, 6.94, 0.06); S (3.61, 8.57, 0.05); S (3.54, 10.45, -0.00); S (1.74, 1.97, 0.02); S (1.79, 5.50, 0.03); S (1.73, 8.83, -0.03)

Relaxed: 2 S7 and S3
Energy released: 4788 kJ/mol, ±2%

Relaxed positions (Å):
S (0.83, 2.89, -2.68); S (0.50, 1.83, -1.12); S (0.90, 3.25, 0.48); S (0.08, 6.72, 0.14); S (1.00, 6.48, -1.56); S (-0.42, 9.54, -1.39); S (-1.37, 8.30, -0.13); S (2.19, 0.39, -0.70); S (3.54, 1.60, 0.16); S (3.07, 1.55, 2.17); S (5.00, 6.47, 1.57); S (3.55, 5.39, 0.55); S (2.39, 9.00, 0.11); S (2.69, 7.95, -1.52); S (1.02, 2.10, 2.12); S (4.46, 4.57, 2.22); S (1.02, 10.54, -0.36)

Heated to 2200 K, 1.5 ps at each temperature: S14 and S3

---

# Stick-man of single atoms of B and N, B9N9

Start (Å):
B 0.86 1.34 -0.06
B -0.77 1.38 0.03
B -1.66 -0.06 -0.03
B -0.83 -1.33 0.06
B 0.79 -1.38 -0.07
N 0.02 -3.28 -0.04
N -0.04 -4.99 -0.03
N 0.01 -6.61 -0.03
B -3.77 -1.44 -0.02
B -2.42 -2.09 0.01
B 2.13 -3.18 0.03
B 3.88 -3.21 0.11
N -2.72 -10.85 0.02
N -2.03 -9.48 0.02
N -1.26 -8.33 -0.06
N 1.14 -8.27 -0.09
N 1.99 -9.66 0.13
N 2.79 -10.84 0.03

Relaxed: B9N7 and N2
Energy released: 3730 kJ/mol, ±2%

Relaxed positions (Å):
B (-0.47, -0.22, -0.02); B (-1.88, 0.34, -0.03); B (-3.32, -0.39, -0.04); B (-1.72, -1.35, -0.02); B (0.19, -1.59, -0.04); N (0.85, -2.78, -0.06); N (-1.22, -5.68, 0.66); N (-2.25, -5.97, 0.40); B (-4.38, -1.50, -0.01); B (-3.06, -2.22, -0.08); B (1.44, -3.90, -0.06); B (2.17, -5.33, -0.05); N (0.41, -10.70, -0.19); N (0.96, -9.72, -0.16); N (1.44, -8.56, -0.12); N (2.69, -6.47, -0.05); N (3.43, -7.57, -0.04); N (2.84, -8.67, -0.07)